Effects of one substituent (computed, isolated molecules, 298.15 K, machine-learned potential, ±2 kJ/mol):

**Bond dissociation enthalpy**

substituent	molecule	product	bond dissociation enthalpy (kJ/mol)
H	FC(F)(F)c1ccccn1	FC(F)(F)c1c[c]ccn1 + [H]	471.7
amino	Nc1cccnc1C(F)(F)F	Nc1[c]ccnc1C(F)(F)F + [H]	473.5
methylthio	CSc1cccnc1C(F)(F)F	CSc1[c]ccnc1C(F)(F)F + [H]	474.0
bromo	FC(F)(F)c1ncccc1Br	FC(F)(F)c1ncc[c]c1Br + [H]	476.8
methylsulfonyl	CS(=O)(=O)c1cccnc1C(F)(F)F	CS(=O)(=O)c1[c]ccnc1C(F)(F)F + [H]	479.5

**Deprotonation enthalpy**

substituent	molecule	product	deprotonation enthalpy (kJ/mol)
propynyl	CC#CNC(=S)NOC(F)(F)F	CC#C[N-]C(=S)NOC(F)(F)F	1355.0
acetyl	CC(=O)NC(=S)NOC(F)(F)F	CC(=O)[N-]C(=S)NOC(F)(F)F	1373.8
methoxycarbonyl	COC(=O)NC(=S)NOC(F)(F)F	COC(=O)[N-]C(=S)NOC(F)(F)F	1383.2
aminomethyl	NCNC(=S)NOC(F)(F)F	NC[N-]C(=S)NOC(F)(F)F	1395.5
isopropyl	CC(C)NC(=S)NOC(F)(F)F	CC(C)[N-]C(=S)NOC(F)(F)F	1403.2